Distorted molecules: calculated positions (bohr) and forces (hartree/bohr, ±0.00018); atoms in the order of the SMILES, hydrogens last

# Nc1ccc([C@@H](O)[C@H](O)CC(F)F)cc1

Energy above the relaxed shape: 0.0380 hartree

atom x y z Fx Fy Fz
N1 4.138 -3.390 6.507 -0.0007 0.0004 0.0002
C2 2.754 -2.796 4.346 0.0094 -0.0022 0.0028
C3 3.888 -2.846 1.965 0.0750 -0.0160 -0.0074
C4 2.465 -2.369 -0.188 0.0085 -0.0017 -0.0028
C5 -0.102 -1.826 -0.032 -0.0017 0.0001 0.0018
C6 -1.611 -1.219 -2.359 0.0003 -0.0002 -0.0004
O7 -3.953 -2.560 -2.444 0.0004 0.0002 0.0003
C8 -2.388 1.550 -2.498 -0.0004 0.0001 0.0000
O9 -3.899 1.969 -4.670 -0.0002 -0.0004 0.0002
C10 -0.138 3.304 -2.689 0.0001 0.0004 0.0001
C11 -0.943 6.028 -2.773 0.0000 0.0000 0.0003
F12 1.130 7.533 -3.021 -0.0002 -0.0002 0.0001
F13 -2.073 6.679 -0.551 0.0002 0.0000 -0.0002
C14 -1.231 -1.789 2.352 -0.0003 -0.0001 0.0006
C15 0.171 -2.271 4.511 -0.0011 0.0003 -0.0025
H16 6.008 -3.078 6.357 -0.0003 -0.0001 -0.0009
H17 3.438 -2.657 8.116 -0.0003 0.0000 0.0002
H18 6.479 -3.404 1.755 -0.0894 0.0192 0.0079
H19 3.378 -2.419 -2.021 -0.0007 0.0002 0.0005
H20 -0.492 -1.655 -4.045 0.0001 0.0000 -0.0001
H21 -3.601 -4.329 -2.272 0.0000 -0.0002 -0.0001
H22 -3.467 1.985 -0.785 0.0000 0.0000 0.0000
H23 -5.155 0.655 -4.684 0.0003 0.0004 -0.0001
H24 0.910 2.897 -4.416 0.0001 -0.0001 0.0000
H25 1.114 3.059 -1.073 0.0001 0.0001 0.0000
H26 -2.248 6.468 -4.295 -0.0001 0.0000 -0.0003
H27 -3.231 -1.397 2.513 0.0003 0.0000 0.0000
H28 -0.737 -2.251 6.345 0.0006 -0.0001 0.0000

Bond to hydrogen, length, relaxed length, force on H away from its neighbour:
N1–H16 1.902 1.902 -0.0002
N1–H17 1.902 1.902 0.0003
C3–H18 2.659 2.045 -0.0918
C4–H19 2.048 2.048 -0.0008
C6–H20 2.070 2.070 0.0001
O7–H21 1.812 1.812 0.0002
C8–H22 2.071 2.071 0.0000
O9–H23 1.818 1.818 -0.0005
C10–H24 2.061 2.061 0.0001
C10–H25 2.059 2.059 0.0000
C11–H26 2.053 2.053 0.0003
C14–H27 2.044 2.044 -0.0003
C15–H28 2.047 2.047 -0.0003

# C[Si](C)(C)[C@H]1C=C[C@@H](CC#N)C=C1

Energy above the relaxed shape: 0.0205 hartree

atom x y z Fx Fy Fz
C1 -0.513 -3.037 -2.269 0.0303 -0.0004 0.0389
Si2 0.240 0.197 -3.326 -0.0141 0.0098 -0.0012
C3 -2.439 1.417 -5.299 0.0087 0.0024 -0.0051
C4 3.179 0.238 -5.204 0.0293 0.0042 0.0048
C5 0.574 2.478 -0.530 0.0286 -0.0286 0.0062
C6 -1.738 2.541 1.023 -0.0253 0.0282 -0.0551
C7 -2.085 1.628 3.265 0.0706 -0.0252 0.0320
C8 0.167 0.403 4.704 -0.0299 -0.0050 0.0183
C9 -0.431 -2.469 5.125 0.0216 0.0090 0.0265
C10 -2.709 -2.854 6.649 -0.0231 -0.0059 0.0099
N11 -4.569 -3.151 7.807 0.0248 0.0051 -0.0141
C12 2.628 0.662 3.435 0.0009 0.0262 -0.0703
C13 2.852 1.582 0.986 0.0001 -0.0010 0.0345
H14 -2.186 -3.128 -1.110 -0.0100 0.0009 0.0003
H15 1.055 -3.735 -0.973 -0.0151 0.0073 -0.0165
H16 -0.639 -4.337 -3.781 -0.0035 -0.0139 -0.0175
H17 -2.578 0.298 -7.045 -0.0031 0.0028 0.0050
H18 -4.221 1.339 -4.261 0.0007 0.0008 -0.0035
H19 -2.024 3.380 -5.858 -0.0048 -0.0055 0.0020
H20 3.036 -0.877 -6.922 -0.0031 -0.0004 -0.0029
H21 3.741 2.181 -5.746 -0.0048 -0.0087 0.0014
H22 4.846 -0.554 -4.161 -0.0151 0.0057 -0.0057
H23 0.996 4.271 -1.419 -0.0008 0.0086 -0.0010
H24 -3.387 3.378 0.045 0.0088 -0.0030 0.0071
H25 -3.757 1.756 4.229 -0.0412 0.0018 0.0208
H26 0.318 1.222 6.649 -0.0037 -0.0035 -0.0134
H27 -0.583 -3.417 3.359 -0.0050 -0.0071 -0.0156
H28 1.209 -3.345 6.134 -0.0137 0.0058 -0.0060
H29 4.339 0.147 4.336 0.0110 -0.0066 0.0135
H30 4.780 1.812 0.166 -0.0189 -0.0037 0.0064

Bond to hydrogen, length, relaxed length, force on H away from its neighbour:
C1–H14 2.037 2.062 0.0083
C1–H15 2.151 2.061 -0.0233
C1–H16 1.998 2.061 0.0225
C3–H17 2.078 2.063 -0.0055
C3–H18 2.064 2.061 -0.0024
C3–H19 2.083 2.060 -0.0067
C4–H20 2.053 2.062 0.0029
C4–H21 2.094 2.063 -0.0097
C4–H22 2.120 2.061 -0.0168
C5–H23 2.045 2.074 0.0078
C6–H24 2.092 2.049 -0.0115
C7–H25 1.934 2.046 0.0461
C8–H26 2.116 2.069 -0.0139
C9–H27 2.010 2.060 0.0174
C9–H28 2.115 2.061 -0.0159
C12–H29 2.001 2.048 0.0172
C13–H30 2.108 2.048 -0.0202